## Computed torsional energies (gas phase, the rest relaxed at each angle, atoms numbered as in the SMILES, hydrogens last, ±0.1 kcal/mol)

### C#C[C@@H]1CC[C@@H](COC)C1

{"c6_c7_o8_c9_angle_degrees": -150, "energy_kcal_per_mol": 1.2}
{"c6_c7_o8_c9_angle_degrees": -120, "energy_kcal_per_mol": 2.4}
{"c6_c7_o8_c9_angle_degrees": -90, "energy_kcal_per_mol": 1.4}
{"c6_c7_o8_c9_angle_degrees": -60, "energy_kcal_per_mol": 1.2}
{"c6_c7_o8_c9_angle_degrees": -30, "energy_kcal_per_mol": 4.2}
{"c6_c7_o8_c9_angle_degrees": 0, "energy_kcal_per_mol": 7.2}
{"c6_c7_o8_c9_angle_degrees": 30, "energy_kcal_per_mol": 5.3}
{"c6_c7_o8_c9_angle_degrees": 60, "energy_kcal_per_mol": 3.0}
{"c6_c7_o8_c9_angle_degrees": 90, "energy_kcal_per_mol": 2.4}
{"c6_c7_o8_c9_angle_degrees": 120, "energy_kcal_per_mol": 2.5}
{"c6_c7_o8_c9_angle_degrees": 150, "energy_kcal_per_mol": 1.2}
{"c6_c7_o8_c9_angle_degrees": 180, "energy_kcal_per_mol": 0.0}

### C#CC/C=[N+](/C)[O-]

{"c2_c3_c4_n5_angle_degrees": -150, "energy_kcal_per_mol": 0.6}
{"c2_c3_c4_n5_angle_degrees": -120, "energy_kcal_per_mol": 1.4}
{"c2_c3_c4_n5_angle_degrees": -90, "energy_kcal_per_mol": 1.7}
{"c2_c3_c4_n5_angle_degrees": -60, "energy_kcal_per_mol": 2.7}
{"c2_c3_c4_n5_angle_degrees": -30, "energy_kcal_per_mol": 5.9}
{"c2_c3_c4_n5_angle_degrees": 0, "energy_kcal_per_mol": 7.9}
{"c2_c3_c4_n5_angle_degrees": 30, "energy_kcal_per_mol": 5.9}
{"c2_c3_c4_n5_angle_degrees": 60, "energy_kcal_per_mol": 2.7}
{"c2_c3_c4_n5_angle_degrees": 90, "energy_kcal_per_mol": 1.7}
{"c2_c3_c4_n5_angle_degrees": 120, "energy_kcal_per_mol": 1.4}
{"c2_c3_c4_n5_angle_degrees": 150, "energy_kcal_per_mol": 0.6}
{"c2_c3_c4_n5_angle_degrees": 180, "energy_kcal_per_mol": 0.0}

### C=CCC=O

{"c1_c2_c3_c4_angle_degrees": -150, "energy_kcal_per_mol": 0.3}
{"c1_c2_c3_c4_angle_degrees": -120, "energy_kcal_per_mol": 0.0}
{"c1_c2_c3_c4_angle_degrees": -90, "energy_kcal_per_mol": 1.2}
{"c1_c2_c3_c4_angle_degrees": -60, "energy_kcal_per_mol": 2.2}
{"c1_c2_c3_c4_angle_degrees": -30, "energy_kcal_per_mol": 2.1}
{"c1_c2_c3_c4_angle_degrees": 0, "energy_kcal_per_mol": 1.9}
{"c1_c2_c3_c4_angle_degrees": 30, "energy_kcal_per_mol": 2.1}
{"c1_c2_c3_c4_angle_degrees": 60, "energy_kcal_per_mol": 2.2}
{"c1_c2_c3_c4_angle_degrees": 90, "energy_kcal_per_mol": 1.2}
{"c1_c2_c3_c4_angle_degrees": 120, "energy_kcal_per_mol": 0.0}
{"c1_c2_c3_c4_angle_degrees": 150, "energy_kcal_per_mol": 0.3}
{"c1_c2_c3_c4_angle_degrees": 180, "energy_kcal_per_mol": 1.0}